Computed conformers (isolated molecules, atoms numbered as in the SMILES, hydrogens last, machine-learned potential, ±0.4 kJ/mol):

**C=CCNC(=O)c1cccc(C(N)=O)c1**

conformer  shape                                                                                       energy above the lowest (kJ/mol)
1          C1-C2-C3-N4 120°; C2-C3-N4-C5 89°; C3-N4-C5-O6 5°; N4-C5-C7-C8 161°; C10-C11-C12-N13 18°    0.0
2          C1-C2-C3-N4 118°; C2-C3-N4-C5 144°; C3-N4-C5-O6 -2°; N4-C5-C7-C8 23°; C10-C11-C12-N13 164°  0.4
3          C1-C2-C3-N4 120°; C2-C3-N4-C5 158°; C3-N4-C5-O6 -4°; N4-C5-C7-C8 23°; C10-C11-C12-N13 165°  0.5
4          C1-C2-C3-N4 121°; C2-C3-N4-C5 89°; C3-N4-C5-O6 5°; N4-C5-C7-C8 164°; C10-C11-C12-N13 -17°   0.8
5          C1-C2-C3-N4 121°; C2-C3-N4-C5 97°; C3-N4-C5-O6 5°; N4-C5-C7-C8 -160°; C10-C11-C12-N13 -18°  1.2

**CN1[C@@H](F)CCC[C@H]1O[C@@H]1CCC[C@@]1(N)OC(=O)c1ccns1**

conformer  shape                                                                                                                                                                                                 energy above the lowest (kJ/mol)
1          C7-C8-O9-C10 -84°; C8-O9-C10-C11 -86°; C13-C14-N15-H42 -49°; C13-C14-O16-C17 -179°; C14-O16-C17-O18 -3°; C1 on N2 equatorial; F4 on C3 axial; O9 on C8 axial; hydrogen bond N15-H···O18 2.27 Å        0.0
2          C7-C8-O9-C10 61°; C8-O9-C10-C11 -117°; C13-C14-N15-H42 -171°; C13-C14-O16-C17 59°; C14-O16-C17-O18 -4°; C1 on N2 equatorial; F4 on C3 equatorial; O9 on C8 equatorial                                 10.2
3          C7-C8-O9-C10 -169°; C8-O9-C10-C11 -148°; C13-C14-N15-H42 -166°; C13-C14-O16-C17 -69°; C14-O16-C17-O18 3°; C1 on N2 axial; F4 on C3 equatorial; O9 on C8 equatorial                                    11.8
4          C7-C8-O9-C10 -77°; C8-O9-C10-C11 -115°; C13-C14-N15-H42 -168°; C13-C14-O16-C17 -68°; C14-O16-C17-O18 3°                                                                                               13.1
5          C7-C8-O9-C10 -163°; C8-O9-C10-C11 -152°; C13-C14-N15-H42 169°; C13-C14-O16-C17 -180°; C14-O16-C17-O18 2°; C1 on N2 axial; F4 on C3 equatorial; O9 on C8 equatorial; hydrogen bond N15-H···O18 2.18 Å  22.4

**CN1[C@@H](F)CCC[C@H]1O[C@@H]1CCC[C@]1(N)OC(=O)c1ccns1**

conformer  shape                                                                                                                                                                                                  energy above the lowest (kJ/mol)
1          C7-C8-O9-C10 -152°; C8-O9-C10-C11 -124°; C13-C14-N15-H42 153°; C13-C14-O16-C17 -175°; C14-O16-C17-O18 -1°; C1 on N2 equatorial; F4 on C3 axial; O9 on C8 axial                                         0.0
2          C7-C8-O9-C10 -168°; C8-O9-C10-C11 -110°; C13-C14-N15-H42 -180°; C13-C14-O16-C17 -173°; C14-O16-C17-O18 -10°; C1 on N2 axial; F4 on C3 axial; O9 on C8 axial; hydrogen bond N15-H···O18 2.28 Å          7.6
3          C7-C8-O9-C10 -131°; C8-O9-C10-C11 -136°; C13-C14-N15-H42 178°; C13-C14-O16-C17 72°; C14-O16-C17-O18 -2°; hydrogen bond N15-H···O18 2.29 Å                                                              16.7
4          C7-C8-O9-C10 -169°; C8-O9-C10-C11 -153°; C13-C14-N15-H42 -47°; C13-C14-O16-C17 171°; C14-O16-C17-O18 -11°; C1 on N2 axial; F4 on C3 equatorial; O9 on C8 equatorial; hydrogen bond N15-H···O18 2.10 Å  20.7

**CN1[C@@H](F)CCC[C@H]1O[C@H]1CCC[C@@]1(N)OC(=O)c1ccns1**

conformer  shape                                                                                                                                                                                                energy above the lowest (kJ/mol)
1          C7-C8-O9-C10 -165°; C8-O9-C10-C11 143°; C13-C14-N15-H42 64°; C13-C14-O16-C17 -72°; C14-O16-C17-O18 3°; hydrogen bond N15-H···N2 2.12 Å                                                               0.0
2          C7-C8-O9-C10 -121°; C8-O9-C10-C11 149°; C13-C14-N15-H42 180°; C13-C14-O16-C17 177°; C14-O16-C17-O18 0°                                                                                               11.9
3          C7-C8-O9-C10 -89°; C8-O9-C10-C11 150°; C13-C14-N15-H42 -176°; C13-C14-O16-C17 -65°; C14-O16-C17-O18 -8°; C1 on N2 axial; F4 on C3 equatorial; O9 on C8 equatorial; hydrogen bond N15-H···O18 2.29 Å  14.6
4          C7-C8-O9-C10 -169°; C8-O9-C10-C11 139°; C13-C14-N15-H42 -178°; C13-C14-O16-C17 -68°; C14-O16-C17-O18 5°; hydrogen bond N15-H···N2 2.20 Å; hydrogen bond N15-H···O18 2.30 Å                           22.4

**CN1[C@@H](F)CCC[C@H]1O[C@H]1CCC[C@]1(N)OC(=O)c1ccns1**

conformer  shape                                                                                                                                                                                    energy above the lowest (kJ/mol)
1          C7-C8-O9-C10 -140°; C8-O9-C10-C11 167°; C13-C14-N15-H42 167°; C13-C14-O16-C17 69°; C14-O16-C17-O18 4°; C1 on N2 axial; F4 on C3 axial; O9 on C8 axial; hydrogen bond N15-H···O18 2.28 Å  0.0
2          C7-C8-O9-C10 -179°; C8-O9-C10-C11 78°; C13-C14-N15-H42 174°; C13-C14-O16-C17 -58°; C14-O16-C17-O18 5°; C1 on N2 axial; F4 on C3 axial; O9 on C8 axial                                    5.7
3          C7-C8-O9-C10 -167°; C8-O9-C10-C11 84°; C13-C14-N15-H42 -29°; C13-C14-O16-C17 74°; C14-O16-C17-O18 -5°; C1 on N2 axial; F4 on C3 axial; O9 on C8 axial                                    12.4
4          C7-C8-O9-C10 -157°; C8-O9-C10-C11 72°; C13-C14-N15-H42 -67°; C13-C14-O16-C17 69°; C14-O16-C17-O18 -3°                                                                                    15.2
5          C7-C8-O9-C10 -109°; C8-O9-C10-C11 79°; C13-C14-N15-H42 168°; C13-C14-O16-C17 67°; C14-O16-C17-O18 -2°                                                                                    18.9

**C=CCOC=O**

conformer  shape                                                  energy above the lowest (kJ/mol)
1          C1-C2-C3-O4 118°; C2-C3-O4-C5 80°; C3-O4-C5-O6 0°      0.0
2          C1-C2-C3-O4 -123°; C2-C3-O4-C5 -180°; C3-O4-C5-O6 0°   0.5
3          C1-C2-C3-O4 -1°; C2-C3-O4-C5 180°; C3-O4-C5-O6 0°      0.7
4          C1-C2-C3-O4 0°; C2-C3-O4-C5 86°; C3-O4-C5-O6 -175°     17.1
5          C1-C2-C3-O4 -125°; C2-C3-O4-C5 82°; C3-O4-C5-O6 -178°  19.1

12
C=CCOC=O conformer 1, 0.0 kJ/mol
C 1.225 -0.971 -1.469
C 0.541 -0.054 -0.789
C -0.688 -0.383 -0.010
O -0.507 -0.114 1.400
C -0.632 1.166 1.754
O -0.872 2.081 1.015
H 0.923 -2.010 -1.472
H 2.099 -0.707 -2.047
H 0.847 0.983 -0.792
H -0.910 -1.445 -0.062
H -1.542 0.194 -0.361
H -0.484 1.261 2.833

12
C=CCOC=O conformer 2, 0.5 kJ/mol
C 1.946 -0.617 0.963
C 1.271 0.120 0.084
C -0.194 0.357 0.187
O -0.792 -0.097 -1.047
C -2.117 0.057 -1.113
O -2.810 0.524 -0.253
H 1.442 -1.100 1.789
H 3.014 -0.754 0.882
H 1.782 0.594 -0.745
H -0.632 -0.189 1.021
H -0.431 1.414 0.309
H -2.478 -0.311 -2.077

12
C=CCOC=O conformer 3, 0.7 kJ/mol
C 0.452 1.279 -1.530
C -0.601 0.574 -1.127
C -0.648 -0.303 0.077
O 0.629 -0.290 0.727
C 0.703 -1.046 1.825
O -0.190 -1.705 2.282
H 1.384 1.257 -0.986
H 0.396 1.892 -2.417
H -1.527 0.612 -1.688
H -1.409 0.035 0.781
H -0.898 -1.330 -0.194
H 1.707 -0.975 2.250

12
C=CCOC=O conformer 4, 17.1 kJ/mol
C -0.802 0.631 -1.374
C 0.433 0.185 -1.158
C 1.056 0.029 0.193
O 0.174 0.405 1.248
C -0.654 -0.563 1.680
O -1.502 -0.366 2.495
H -1.446 0.929 -0.561
H -1.188 0.715 -2.379
H 1.067 -0.096 -1.990
H 1.392 -1.002 0.338
H 1.928 0.672 0.293
H -0.459 -1.540 1.214